Isomers of C8H17NO2, computed (isolated molecules, 298.15 K, ±2 kJ/mol):

isomer: ΔH relative to the lowest isomer listed (kJ/mol)
CC(=O)OCC(C)(C)N(C)C: 0.0
CC(C)(C)C(C)(C)C[N+](=O)[O-]: 215.4